Computed bonds broken and formed (isolated molecules, 298.15 K, bond dissociation enthalpies in kJ/mol, ±2 kJ/mol)

C#CC(CN(C)C)=NO + F (hydrogen fluoride) -> C#CF (fluoroacetylene) + CN(C)CC=NO: ΔH 133.5 kJ/mol
  broken: C-C in C#CC(CN(C)C)=NO 541.1, F-H in F (hydrogen fluoride) 570.3
  formed: C-F in C#CF (fluoroacetylene) 542.4, C-H in CN(C)CC=NO 435.5

C#CCC(CCC(=O)O)=NO + BrBr (bromine) -> O=C(O)CCC(CBr)=NO + C#CBr (bromoacetylene): ΔH 18.3 kJ/mol
  broken: C-C in C#CCC(CCC(=O)O)=NO 467.7, Br-Br in BrBr (bromine) 192.5
  formed: C-Br in O=C(O)CCC(CBr)=NO 243.3, C-Br in C#CBr (bromoacetylene) 398.6